Computed positions (Å), relaxed molecules. Atoms in the order of the SMILES, hydrogens last

C[Si](C)(C)c1cc(CCO)n[nH]1

atom x y z
C1 1.425 2.273 -1.713
Si2 1.872 0.662 -0.890
C3 2.461 -0.576 -2.159
C4 3.166 0.942 0.419
C5 0.347 -0.058 -0.087
C6 -0.418 0.350 0.996
C7 -1.460 -0.590 1.122
C8 -2.582 -0.626 2.110
C9 -3.929 -0.899 1.451
O10 -4.014 -2.204 0.917
N11 -1.357 -1.529 0.179
N12 -0.270 -1.184 -0.530
H13 0.678 2.121 -2.492
H14 2.301 2.737 -2.168
H15 1.011 2.976 -0.989
H16 2.713 -1.533 -1.699
H17 3.357 -0.208 -2.661
H18 1.709 -0.752 -2.930
H19 2.799 1.621 1.189
H20 3.444 0.006 0.905
H21 4.067 1.382 -0.013
H22 -0.250 1.215 1.616
H23 -2.620 0.331 2.633
H24 -2.399 -1.400 2.857
H25 -4.723 -0.816 2.191
H26 -4.110 -0.146 0.675
H27 -3.229 -2.328 0.369
H28 0.010 -1.767 -1.298

Aromatic bonds: C5:C6, C5:N12, C6:C7, C7:N11, N11:N12

CN(C)[C@H](O)[C@@H](O)Cc1ccc([N+](=O)[O-])cc1

atom x y z
C1 2.525 -0.416 -1.293
N2 2.126 -0.014 0.045
C3 3.295 0.138 0.903
C4 1.254 1.126 0.020
O5 1.901 2.367 -0.309
C6 0.570 1.390 1.355
O7 -0.322 2.480 1.209
C8 -0.226 0.191 1.858
C9 -1.207 -0.346 0.853
C10 -2.401 0.330 0.588
C11 -3.293 -0.147 -0.361
C12 -2.978 -1.313 -1.041
N13 -3.913 -1.820 -2.052
O14 -3.603 -2.839 -2.653
O15 -4.945 -1.193 -2.237
C16 -1.808 -2.014 -0.801
C17 -0.926 -1.519 0.151
H18 1.638 -0.567 -1.908
H19 3.178 0.319 -1.785
H20 3.069 -1.357 -1.241
H21 3.963 0.936 0.563
H22 2.995 0.351 1.926
H23 3.845 -0.800 0.905
H24 0.477 0.924 -0.722
H25 2.006 2.421 -1.260
H26 1.331 1.641 2.100
H27 0.170 3.169 0.752
H28 -0.753 0.513 2.758
H29 0.474 -0.593 2.139
H30 -2.620 1.244 1.121
H31 -4.218 0.363 -0.577
H32 -1.605 -2.921 -1.350
H33 0.001 -2.041 0.346

Double bond: N13=O14
Aromatic bonds: C9:C10, C9:C17, C10:C11, C11:C12, C12:C16, C16:C17

COC=C=CCSC

atom x y z
C1 1.977 0.732 1.148
O2 2.729 0.542 -0.037
C3 2.090 -0.182 -0.996
C4 0.891 -0.714 -0.913
C5 -0.295 -1.273 -0.906
C6 -1.548 -0.589 -1.365
S7 -2.809 -0.498 -0.070
C8 -1.956 0.576 1.094
H9 2.612 1.290 1.828
H10 1.704 -0.228 1.590
H11 1.067 1.297 0.937
H12 2.698 -0.291 -1.882
H13 -0.414 -2.290 -0.541
H14 -1.328 0.411 -1.738
H15 -2.018 -1.161 -2.166
H16 -2.631 0.733 1.932
H17 -1.728 1.535 0.634
H18 -1.041 0.110 1.453

Double bonds: C3=C4, C4=C5

O=C(O)[C@H](NCCO)C1CC1

atom x y z
O1 -1.514 -1.687 -1.824
C2 -1.377 -0.727 -1.116
O3 -2.415 0.040 -0.714
C4 -0.051 -0.201 -0.584
N5 -0.071 0.119 0.831
C6 -0.446 -1.002 1.690
C7 -0.172 -0.615 3.128
O8 1.183 -0.261 3.307
C9 0.354 0.999 -1.401
C10 1.813 1.246 -1.634
C11 0.939 0.777 -2.765
H12 -3.206 -0.341 -1.118
H13 0.670 -1.004 -0.748
H14 -0.714 0.889 0.984
H15 0.184 -1.851 1.420
H16 -1.494 -1.305 1.574
H17 -0.383 -1.450 3.793
H18 -0.831 0.215 3.413
H19 1.415 0.255 2.527
H20 -0.283 1.865 -1.274
H21 2.157 2.268 -1.648
H22 2.505 0.537 -1.204
H23 0.691 1.483 -3.542
H24 1.045 -0.246 -3.097

Double bond: O1=C2

FCCOCC(F)(F)F

atom x y z
F1 1.660 -0.331 1.718
C2 1.162 0.963 1.617
C3 -0.079 0.972 0.769
O4 0.214 0.690 -0.590
C5 0.179 -0.669 -0.937
C6 -1.175 -1.050 -1.495
F7 -2.157 -0.856 -0.604
F8 -1.485 -0.349 -2.584
F9 -1.183 -2.346 -1.828
H10 1.939 1.579 1.169
H11 0.940 1.316 2.625
H12 -0.510 1.973 0.793
H13 -0.816 0.272 1.166
H14 0.912 -0.840 -1.722
H15 0.400 -1.325 -0.096

CC(C)/C=C(/N)C1CC1

atom x y z
C1 -1.485 -0.131 2.329
C2 -0.314 -0.365 1.375
C3 0.906 -0.863 2.149
C4 0.010 0.891 0.621
C5 0.028 1.022 -0.713
N6 0.437 2.209 -1.348
C7 -0.333 -0.084 -1.648
C8 0.572 -1.276 -1.803
C9 0.452 -0.279 -2.918
H10 -1.728 -1.041 2.880
H11 -2.374 0.194 1.789
H12 -1.233 0.643 3.057
H13 -0.604 -1.135 0.659
H14 0.670 -1.766 2.713
H15 1.241 -0.103 2.857
H16 1.733 -1.082 1.476
H17 0.263 1.758 1.228
H18 -0.064 2.389 -2.204
H19 0.416 3.015 -0.742
H20 -1.394 -0.293 -1.714
H21 0.115 -2.245 -1.930
H22 1.484 -1.268 -1.225
H23 1.288 0.382 -3.083
H24 -0.088 -0.573 -3.805

Double bond: C4=C5